Geometry, calculated (isolated molecules, Å, at the energy minimum):

CC(=O)C[C@H](NC#N)C(=O)O, C6H8N2O3

Rotational constants (GHz): 1.214, 0.929, 0.565

19
CC(=O)C[C@H](NC#N)C(=O)O
C -1.992 0.309 -0.905
O -2.301 1.344 -0.141
H 0.650 0.905 -1.083
H 2.011 1.923 2.362
C 0.638 0.972 1.038
N 0.656 -3.599 -0.709
H 2.632 1.655 0.708
C 0.500 0.207 -0.255
O -0.337 1.349 1.664
C -0.821 -0.553 -0.426
H 2.492 0.300 1.813
H -1.110 -0.980 0.541
C 0.015 -2.694 -1.059
C 2.030 1.243 1.518
N -0.643 -1.593 -1.427
H -1.705 1.378 0.638
O -2.599 0.039 -1.908
H 1.317 -0.515 -0.317
H -1.432 -1.690 -2.053

C[C@]1(O)CCN[C@H]1N(/C=N/O)C(=O)c1nnon1, C8H12N6O4

Rotational constants (GHz): 0.637, 0.375, 0.283

30
C[C@]1(O)CCN[C@H]1N(/C=N/O)C(=O)c1nnon1
H 1.115 2.576 -0.655
H 0.944 -2.006 -0.973
N -0.578 1.593 -2.568
O -3.186 -0.863 -0.908
H 0.784 -0.408 2.341
C -1.769 -1.591 0.776
N -1.656 -1.073 1.955
C 0.355 -0.078 -0.603
C -2.059 -0.805 -0.463
O -1.572 -2.143 2.791
O -0.387 1.501 1.176
H 2.069 -2.153 1.275
C 1.471 -0.066 1.568
C 0.733 0.872 0.597
C -1.436 0.822 -2.029
C 1.632 1.986 0.099
N -1.054 -0.047 -1.007
N 0.743 -1.409 -0.183
H 2.541 1.576 -0.342
H 2.307 0.435 2.052
C 1.897 -1.242 0.705
H 2.814 -1.004 0.154
N -1.800 -2.973 0.822
N -1.671 -3.301 2.022
H 1.904 2.629 0.934
H 0.892 0.262 -1.490
H -2.479 0.790 -2.310
H -0.488 2.909 -3.883
O -1.202 2.350 -3.571
H -0.863 0.860 1.716

C[C@]1(O)CCN[C@H]1N(/C=N\O)C(=O)c1nnon1, C8H12N6O4

Rotational constants (GHz): 0.955, 0.281, 0.271

30
C[C@]1(O)CCN[C@H]1N(/C=N\O)C(=O)c1nnon1
N 0.358 3.509 -2.209
N -2.078 1.595 0.166
O -0.127 -0.139 1.967
H -1.604 -2.342 1.598
O -1.412 3.353 -3.420
C 0.762 -0.931 1.194
H -0.540 -2.727 -1.041
C 0.552 -2.362 1.667
C -0.773 -2.732 1.012
C 2.183 -0.424 1.314
H 1.356 -2.994 1.285
H -0.060 0.778 1.677
O -1.011 2.450 0.497
N -0.381 4.184 -2.959
H -0.913 -3.804 0.888
O 1.687 0.952 -1.561
H -1.461 3.176 0.937
N -1.241 2.126 -2.882
N -0.743 -2.069 -0.305
C 0.490 1.109 -1.435
H 0.541 -2.416 2.754
C 0.258 -1.017 -0.275
C -1.663 0.543 -0.422
H 2.868 -1.036 0.729
H 1.097 -1.209 -0.942
H -2.395 -0.214 -0.650
N -0.321 0.257 -0.740
C -0.175 2.236 -2.153
H 2.487 -0.450 2.360
H 2.261 0.599 0.949

C[C@]1(O)CCN[C@@H]1N(/C=N\O)C(=O)c1nnon1, C8H12N6O4

Rotational constants (GHz): 0.933, 0.286, 0.265

30
C[C@]1(O)CCN[C@@H]1N(/C=N\O)C(=O)c1nnon1
N 3.422 2.246 3.045
N 0.835 0.073 0.047
H 1.470 -1.940 0.038
H -1.245 -2.443 -2.890
C -1.512 0.284 -0.956
H -1.716 -1.069 0.737
H 0.387 0.842 -1.813
C -1.196 -1.848 -1.981
N 3.382 0.807 1.337
N 1.105 -1.392 1.931
C 1.178 -1.130 0.684
H -1.475 0.620 1.182
O 4.160 1.287 2.331
C -1.955 -0.040 0.462
C 2.260 1.443 1.466
H -3.032 0.100 0.527
N 0.147 -1.261 -1.835
C 0.012 0.030 -1.192
H 0.594 -1.157 -2.732
H -3.172 -0.915 -1.715
O 0.523 2.317 0.161
H -1.283 2.189 -0.778
N 2.292 2.338 2.517
H 0.602 -0.666 3.568
O -1.857 1.611 -1.296
C 1.106 1.314 0.536
H -2.141 -0.165 -2.947
O 0.647 -0.303 2.681
C -2.146 -0.661 -1.975
H -1.393 -2.513 -1.139

O=C(Nc1ccccc1)Nc1ccc2cnccc2c1, C16H13N3O

Rotational constants (GHz): 1.017, 0.145, 0.131

33
O=C(Nc1ccccc1)Nc1ccc2cnccc2c1
H 2.479 -0.722 -1.597
C 3.195 0.811 -0.279
C -4.486 0.925 -0.696
C -0.941 0.042 0.012
C 4.179 1.167 0.644
C -3.326 0.247 -0.255
N 2.225 1.760 -0.664
C -4.843 -1.459 0.569
H 4.189 -2.367 -0.905
C -3.519 -0.990 0.397
C 0.848 1.655 -0.588
C 5.166 0.256 0.998
H 4.161 2.155 1.082
C -1.135 -1.205 0.666
H 2.518 2.717 -0.761
C 5.165 -1.025 0.456
H 5.927 -1.736 0.742
C -2.390 -1.709 0.855
N 0.392 0.443 -0.134
H -2.529 -2.657 1.357
H -0.270 -1.753 1.020
C 4.185 -1.381 -0.463
C -2.021 0.761 -0.445
O 0.136 2.587 -0.903
H -5.002 -2.407 1.073
H 1.082 -0.204 0.207
H 5.926 0.544 1.709
H -4.397 1.877 -1.202
H -6.616 0.873 -0.802
N -5.915 -0.821 0.158
C 3.212 -0.464 -0.845
C -5.718 0.368 -0.473
H -1.877 1.710 -0.935

CC(C)CCN=O, C5H11NO

Rotational constants (GHz): 4.569, 1.503, 1.377

18
CC(C)CCN=O
C 1.185 1.518 -0.102
H -1.199 -0.036 1.740
H 1.761 -0.498 -0.518
H -2.407 -0.332 0.491
N 0.969 1.818 -1.534
O 0.084 2.618 -1.733
C -0.374 -2.038 -0.026
H -1.349 -2.454 -0.278
H 0.500 2.114 0.500
H 0.372 -2.511 -0.664
H -1.525 1.188 0.508
C -0.366 -0.524 -0.195
H -0.599 -0.297 -1.240
C -1.433 0.117 0.685
H 2.215 1.816 0.100
H 1.286 -0.209 1.147
C 1.031 0.017 0.109
H -0.152 -2.307 1.009